**Conformers (computed, gas phase, atoms numbered as in the SMILES, hydrogens last, machine-learned potential, ±0.1 kcal/mol)**

C#C[C@@H]1C[C@H](C(=O)O)CC[C@H]1SC:

conformer: shape | relative energy (kcal/mol)
- 1: C4-C5-C6-O7 -18°; C5-C6-O8-H19 178°; C10-C11-S12-C13 -144°; C2 on C3 equatorial; C6 on C5 equatorial; S12 on C11 equatorial | 0.00
- 2: C4-C5-C6-O7 -107°; C5-C6-O8-H19 -178°; C10-C11-S12-C13 -66°; C2 on C3 equatorial; C6 on C5 equatorial; S12 on C11 equatorial | 0.47
- 3: C4-C5-C6-O7 -107°; C5-C6-O8-H19 -178°; C10-C11-S12-C13 74°; C2 on C3 equatorial; C6 on C5 equatorial; S12 on C11 equatorial | 0.50
- 4: C4-C5-C6-O7 -16°; C5-C6-O8-H19 178°; C10-C11-S12-C13 74°; C2 on C3 equatorial; C6 on C5 equatorial; S12 on C11 equatorial | 0.53
- 5: C4-C5-C6-O7 117°; C5-C6-O8-H19 180°; C10-C11-S12-C13 -144°; C2 on C3 equatorial; C6 on C5 equatorial; S12 on C11 equatorial | 0.66

COC(=O)CN(C)/C=C/C(C)=O:

- 1: C1-O2-C3-O4 1°; O2-C3-C5-N6 -177°; C3-C5-N6-C7 70°; C5-N6-C8-C9 163°; C8-C9-C10-C11 177° | 0.00
- 2: C1-O2-C3-O4 -1°; O2-C3-C5-N6 179°; C3-C5-N6-C7 -69°; C5-N6-C8-C9 -165°; C8-C9-C10-C11 -177° | 0.01
- 3: C1-O2-C3-O4 -1°; O2-C3-C5-N6 163°; C3-C5-N6-C7 83°; C5-N6-C8-C9 -6°; C8-C9-C10-C11 -178° | 0.13
- 4: C1-O2-C3-O4 0°; O2-C3-C5-N6 163°; C3-C5-N6-C7 81°; C5-N6-C8-C9 -8°; C8-C9-C10-C11 0° | 0.63
- 5: C1-O2-C3-O4 0°; O2-C3-C5-N6 -178°; C3-C5-N6-C7 71°; C5-N6-C8-C9 161°; C8-C9-C10-C11 0° | 0.92

COC(=O)CN(C)/C=C\C(C)=O:

- 1: C1-O2-C3-O4 -1°; O2-C3-C5-N6 -179°; C3-C5-N6-C7 -78°; C5-N6-C8-C9 22°; C8-C9-C10-C11 -171° | 0.00
- 2: C1-O2-C3-O4 1°; O2-C3-C5-N6 -178°; C3-C5-N6-C7 78°; C5-N6-C8-C9 -21°; C8-C9-C10-C11 174° | 0.38
- 3: C1-O2-C3-O4 -9°; O2-C3-C5-N6 -2°; C3-C5-N6-C7 81°; C5-N6-C8-C9 12°; C8-C9-C10-C11 -178° | 1.37
- 4: C1-O2-C3-O4 1°; O2-C3-C5-N6 -172°; C3-C5-N6-C7 72°; C5-N6-C8-C9 -180°; C8-C9-C10-C11 -167° | 1.79
- 5: C1-O2-C3-O4 0°; O2-C3-C5-N6 20°; C3-C5-N6-C7 69°; C5-N6-C8-C9 -179°; C8-C9-C10-C11 -168° | 2.50

N[C@@H]1CO[C@@H](S)C1:

- 1: H8-N1-C2-C3 49°; O4-C5-S6-H14 -63° | 0.00
- 2: H8-N1-C2-C3 66°; O4-C5-S6-H14 -58° | 1.04
- 3: H8-N1-C2-C3 169°; O4-C5-S6-H14 77° | 1.95
- 4: H8-N1-C2-C3 54°; O4-C5-S6-H14 164° | 2.66
- 5: H8-N1-C2-C3 -173°; O4-C5-S6-H14 -179° | 2.84

CS(=O)(=O)CC(C#N)C#N:

- 1: C1-S2-C5-C6 -86°; S2-C5-C6-C7 71° | 0.00
- 2: C1-S2-C5-C6 174°; S2-C5-C6-C7 -159° | 2.42
- 3: C1-S2-C5-C6 88°; S2-C5-C6-C7 69° | 3.13
- 4: C1-S2-C5-C6 -83°; S2-C5-C6-C7 -83° | 3.76